Computed proton affinities (isolated molecules, 298.15 K, ±0.5 kcal/mol):

**O=C(CF)OC(F)(F)F**

ion formed	atom	proton affinity (kcal/mol)
[OH+]=C(CF)OC(F)(F)F	O	175.7

**CSN1CCC([N+](=O)[O-])CC1**

ion formed	atom	proton affinity (kcal/mol)
C[SH+]N1CCC([N+](=O)[O-])CC1	S	197.3

**CSc1ccc(Cl)s1**

ion formed	atom	proton affinity (kcal/mol)
C[SH+]c1ccc(Cl)s1	S	195.2

**COc1ccc(-c2ccc(CO)s2)cc1**

ion formed	atom	proton affinity (kcal/mol)
C[OH+]c1ccc(-c2ccc(CO)s2)cc1	O	188.6

**CC(=O)NCC(C)(C)C1CCCCC(CCO)C1**

ion formed	atom	proton affinity (kcal/mol)
CC(=[OH+])NCC(C)(C)C1CCCCC(CCO)C1	O	223.4

**OCCC=CCF**

ion formed	atom	proton affinity (kcal/mol)
[OH2+]CCC=CCF	O	198.2

**COc1cc(S)cc(C=O)c1**

ion formed	atom	proton affinity (kcal/mol)
COc1cc(S)cc(C=[OH+])c1	O	200.9
COc1cc([SH2+])cc(C=O)c1	S	186.6
C[OH+]c1cc(S)cc(C=O)c1	O	182.0

**CCOc1nnno1**

ion formed	atom	proton affinity (kcal/mol)
CCOc1[nH+]nno1	N	198.7
CCOc1n[nH+]no1	N	188.3
CCOc1nn[nH+]o1	N	180.5

**O=C(O)c1cccnc1C(=O)O**

ion formed	atom	proton affinity (kcal/mol)
O=C(O)c1ccc[nH+]c1C(=O)O	N	212.9
O=C(O)c1cccnc1C(O)=[OH+]	O	210.6

**NC(=O)c1cncnc1**

ion formed	atom	proton affinity (kcal/mol)
NC(=O)c1cnc[nH+]c1	N	210.8
NC(=[OH+])c1cncnc1	O	200.9